**Reaction enthalpies from bond strengths, computed (gas phase, 298.15 K, bond dissociation enthalpies in kcal/mol, from a machine-learned potential, ±0.5 kcal/mol)**

NC(=O)COC(=O)CCl + water (O) → O=C(COC(=O)CCl)NO + hydrogen ([H][H]): ΔH 57.6 kcal/mol
  broken: N-H in NC(=O)COC(=O)CCl 114.0, O-H in water (O) 118.6
  formed: N-O in O=C(COC(=O)CCl)NO 70.9, H-H in hydrogen ([H][H]) 104.1